Calculated enthalpies of isomers (gas phase, 298.15 K, from a machine-learned potential, ±1.2 kJ/mol):

C13H18ClN3OS:

isomer,enthalpy above the lowest of these (kJ/mol)
COc1c(CN)ccc(Cl)c1/N=C\N1CCCSC1,18
COc1c(CN)ccc(Cl)c1/N=C/N1CCCSC1,0

C14H26OSi:

isomer,enthalpy above the lowest of these (kJ/mol)
C[Si](C)(C)[C@H]1C[C@H]2C[C@@H]3CCC[C@H]3C[C@@H]2O1,24
C[Si](C)(C)[C@H]1C[C@H]2C[C@H]3CCC[C@H]3C[C@@H]2O1,5
C[Si](C)(C)[C@H]1C[C@@H]2C[C@@H]3CCC[C@H]3C[C@H]2O1,1
C[Si](C)(C)[C@H]1C[C@H]2C[C@@H]3CCC[C@H]3C[C@H]2O1,0